## Proton affinities of CCCOP(OC)OC, calculated (gas phase, 298.15 K, machine-learned potential, ±0.02 eV)

ion formed: atom | proton affinity (eV)
CCCO[PH+](OC)OC: P | 9.780
CCC[OH+]P(OC)OC: O | 8.702
CCCOP(OC)[OH+]C: O | 8.675